Conformers (calculated, gas phase, atoms numbered as in the SMILES, hydrogens last, ±0.4 kJ/mol)

C=C/C=C(\C(=O)C(=C)C)c1ccc(F)cc1

{"conformer": "1", "shape": "C1-C2-C3-C4 180°; C3-C4-C5-O6 -102°; C4-C5-C7-C8 0°; C3-C4-C10-C11 145°", "delta_e_kj_per_mol": 0.00}
{"conformer": "2", "shape": "C1-C2-C3-C4 -179°; C3-C4-C5-O6 -71°; C4-C5-C7-C8 -9°; C3-C4-C10-C11 -31°", "delta_e_kj_per_mol": 0.36}
{"conformer": "3", "shape": "C1-C2-C3-C4 -178°; C3-C4-C5-O6 -106°; C4-C5-C7-C8 4°; C3-C4-C10-C11 -152°", "delta_e_kj_per_mol": 2.61}
{"conformer": "4", "shape": "C1-C2-C3-C4 -178°; C3-C4-C5-O6 -56°; C4-C5-C7-C8 161°; C3-C4-C10-C11 -32°", "delta_e_kj_per_mol": 7.54}

C=C/C=C(/C(=O)C(=C)C)c1ccc(OC)cc1

{"conformer": "1", "shape": "C1-C2-C3-C4 178°; C3-C4-C5-O6 -133°; C4-C5-C7-C8 24°; C3-C4-C10-C11 -53°; C12-C13-O14-C15 -180°", "delta_e_kj_per_mol": 0.00}
{"conformer": "2", "shape": "C1-C2-C3-C4 178°; C3-C4-C5-O6 -137°; C4-C5-C7-C8 25°; C3-C4-C10-C11 124°; C12-C13-O14-C15 1°", "delta_e_kj_per_mol": 0.03}
{"conformer": "3", "shape": "C1-C2-C3-C4 -175°; C3-C4-C5-O6 37°; C4-C5-C7-C8 21°; C3-C4-C10-C11 50°; C12-C13-O14-C15 -178°", "delta_e_kj_per_mol": 1.09}
{"conformer": "4", "shape": "C1-C2-C3-C4 176°; C3-C4-C5-O6 -32°; C4-C5-C7-C8 153°; C3-C4-C10-C11 132°; C12-C13-O14-C15 0°", "delta_e_kj_per_mol": 5.89}

C=C/C=C(\C(=O)C(=C)C)c1ccc(OC)cc1

{"conformer": "1", "shape": "C1-C2-C3-C4 -179°; C3-C4-C5-O6 -72°; C4-C5-C7-C8 -8°; C3-C4-C10-C11 151°; C12-C13-O14-C15 0°", "delta_e_kj_per_mol": 0.00}
{"conformer": "2", "shape": "C1-C2-C3-C4 -179°; C3-C4-C5-O6 -68°; C4-C5-C7-C8 -9°; C3-C4-C10-C11 -32°; C12-C13-O14-C15 0°", "delta_e_kj_per_mol": 0.67}
{"conformer": "3", "shape": "C1-C2-C3-C4 180°; C3-C4-C5-O6 95°; C4-C5-C7-C8 2°; C3-C4-C10-C11 -147°; C12-C13-O14-C15 -179°", "delta_e_kj_per_mol": 0.71}
{"conformer": "4", "shape": "C1-C2-C3-C4 -179°; C3-C4-C5-O6 -104°; C4-C5-C7-C8 2°; C3-C4-C10-C11 -153°; C12-C13-O14-C15 -179°", "delta_e_kj_per_mol": 3.05}
{"conformer": "5", "shape": "C1-C2-C3-C4 178°; C3-C4-C5-O6 59°; C4-C5-C7-C8 -163°; C3-C4-C10-C11 -148°; C12-C13-O14-C15 0°", "delta_e_kj_per_mol": 6.78}

C=C/C=C(/C(=O)C(=O)O)c1ccc([N+](=O)[O-])cc1

{"conformer": "1", "shape": "C1-C2-C3-C4 -179°; C3-C4-C5-O6 178°; C4-C5-C7-O8 1°; C5-C7-O9-H23 0°; C3-C4-C10-C11 -119°; hydrogen bond O9-H···O6 1.90 Å", "delta_e_kj_per_mol": 0.00}
{"conformer": "2", "shape": "C1-C2-C3-C4 180°; C3-C4-C5-O6 1°; C4-C5-C7-O8 0°; C5-C7-O9-H23 0°; C3-C4-C10-C11 -89°; hydrogen bond O9-H···O6 1.95 Å", "delta_e_kj_per_mol": 9.07}
{"conformer": "3", "shape": "C1-C2-C3-C4 -178°; C3-C4-C5-O6 179°; C4-C5-C7-O8 62°; C5-C7-O9-H23 -176°; C3-C4-C10-C11 -125°", "delta_e_kj_per_mol": 10.84}
{"conformer": "4", "shape": "C1-C2-C3-C4 -177°; C3-C4-C5-O6 176°; C4-C5-C7-O8 -57°; C5-C7-O9-H23 176°; C3-C4-C10-C11 -123°", "delta_e_kj_per_mol": 10.90}
{"conformer": "5", "shape": "C1-C2-C3-C4 178°; C3-C4-C5-O6 -14°; C4-C5-C7-O8 -53°; C5-C7-O9-H23 176°; C3-C4-C10-C11 -58°", "delta_e_kj_per_mol": 13.69}

C=C/C=C(\C(=O)C(=O)O)c1ccc([N+](=O)[O-])cc1

{"conformer": "1", "shape": "C1-C2-C3-C4 180°; C3-C4-C5-O6 40°; C4-C5-C7-O8 7°; C5-C7-O9-H23 -2°; C3-C4-C10-C11 -137°; hydrogen bond O9-H···O6 2.00 Å", "delta_e_kj_per_mol": 0.00}
{"conformer": "2", "shape": "C1-C2-C3-C4 179°; C3-C4-C5-O6 -29°; C4-C5-C7-O8 126°; C5-C7-O9-H23 -178°; C3-C4-C10-C11 -41°", "delta_e_kj_per_mol": 8.95}
{"conformer": "3", "shape": "C1-C2-C3-C4 -44°; C3-C4-C5-O6 128°; C4-C5-C7-O8 -9°; C5-C7-O9-H23 3°; C3-C4-C10-C11 41°; hydrogen bond O9-H···O6 2.00 Å", "delta_e_kj_per_mol": 11.36}

C=C/C=C(/C(=O)C(=O)OC)C(F)F

{"conformer": "1", "shape": "C1-C2-C3-C4 -179°; C3-C4-C5-O6 -180°; C4-C5-C7-O8 -53°; C5-C7-O9-C10 176°; C3-C4-C11-F12 -59°", "delta_e_kj_per_mol": 0.00}
{"conformer": "2", "shape": "C1-C2-C3-C4 179°; C3-C4-C5-O6 -18°; C4-C5-C7-O8 -39°; C5-C7-O9-C10 178°; C3-C4-C11-F12 22°", "delta_e_kj_per_mol": 5.32}
{"conformer": "3", "shape": "C1-C2-C3-C4 -180°; C3-C4-C5-O6 -15°; C4-C5-C7-O8 -55°; C5-C7-O9-C10 179°; C3-C4-C11-F12 150°", "delta_e_kj_per_mol": 12.82}
{"conformer": "4", "shape": "C1-C2-C3-C4 -179°; C3-C4-C5-O6 20°; C4-C5-C7-O8 -140°; C5-C7-O9-C10 180°; C3-C4-C11-F12 -30°", "delta_e_kj_per_mol": 13.26}